## Reaction energies (computed, isolated molecules, 298.15 K, ±0.7 kcal/mol)

reaction: ΔH (kcal/mol); ΔG (kcal/mol)
- O=Cc1ncccc1S + O[N+](=O)[O-] = O=Cc1nccc([N+](=O)[O-])c1S + O: -21.1; -19.9